Relaxed molecules: calculated positions (Å); atoms in the order of the SMILES, hydrogens last

**CC(C)CCCC1CC1**

27
CC(C)CCCC1CC1
C -1.822 -0.701 2.294
C -1.413 -1.547 1.095
C -1.371 -3.020 1.481
C -0.066 -1.114 0.520
C -0.026 0.313 -0.012
C 1.308 0.657 -0.662
C 1.358 2.071 -1.174
C 0.787 2.376 -2.529
C 2.276 2.423 -2.308
H -2.765 -1.052 2.714
H -1.064 -0.763 3.078
H -1.946 0.348 2.031
H -2.168 -1.419 0.312
H -1.104 -3.646 0.629
H -0.628 -3.186 2.264
H -2.336 -3.358 1.861
H 0.701 -1.235 1.294
H 0.205 -1.798 -0.290
H -0.217 1.021 0.798
H -0.828 0.453 -0.743
H 1.495 -0.028 -1.495
H 2.116 0.495 0.059
H 1.221 2.836 -0.421
H 0.269 3.312 -2.673
H 0.392 1.545 -3.096
H 2.756 3.389 -2.300
H 2.870 1.624 -2.728

**CN(/C=C/C1CCC1)CC1CCC1**

34
CN(/C=C/C1CCC1)CC1CCC1
C 1.855 -1.309 -0.301
N 1.285 -0.571 0.802
C -0.093 -0.616 0.929
C -0.957 -1.375 0.235
C -2.414 -1.394 0.525
C -3.133 -2.744 0.782
C -4.365 -2.180 0.044
C -3.422 -1.161 -0.630
C 1.893 0.720 1.084
C 1.678 1.782 0.023
C 2.515 1.755 -1.280
C 2.595 3.294 -1.206
C 2.250 3.191 0.295
H 2.937 -1.198 -0.280
H 1.485 -0.970 -1.277
H 1.613 -2.367 -0.197
H -0.473 0.031 1.713
H -0.608 -2.016 -0.567
H -2.641 -0.706 1.343
H -2.660 -3.538 0.203
H -3.246 -3.073 1.813
H -5.047 -1.688 0.736
H -4.932 -2.853 -0.595
H -3.023 -1.557 -1.564
H -3.779 -0.146 -0.796
H 1.484 1.075 2.033
H 2.966 0.567 1.232
H 0.614 1.848 -0.220
H 3.491 1.302 -1.098
H 2.075 1.305 -2.167
H 3.532 3.772 -1.483
H 1.782 3.756 -1.766
H 1.587 3.938 0.726
H 3.156 3.126 0.901

**CC(=O)OCC(=O)NCc1ccccc1**

28
CC(=O)OCC(=O)NCc1ccccc1
C 2.647 -1.790 0.760
C 2.065 -0.644 1.526
O 2.306 0.519 1.343
O 1.174 -1.077 2.452
C 0.517 -0.031 3.177
C -0.588 0.648 2.384
O -0.998 1.743 2.721
N -1.070 -0.067 1.343
C -1.983 0.494 0.368
C -1.379 0.501 -1.013
C -0.087 0.994 -1.211
C 0.470 1.009 -2.484
C -0.257 0.532 -3.573
C -1.540 0.038 -3.381
C -2.096 0.021 -2.104
H 3.545 -1.462 0.249
H 1.918 -2.115 0.018
H 2.857 -2.629 1.417
H 1.225 0.737 3.474
H 0.091 -0.506 4.056
H -0.630 -0.948 1.141
H -2.199 1.506 0.708
H -2.919 -0.064 0.362
H 0.484 1.362 -0.369
H 1.468 1.395 -2.626
H 0.178 0.544 -4.562
H -2.108 -0.340 -4.220
H -3.095 -0.369 -1.957